Enthalpies of isomers, calculated (isolated molecules, 298.15 K)

C8H15NO (±0.2 kcal/mol):

isomer,ΔH relative to the lowest isomer listed (kcal/mol)
C[C@H]1CCCC[C@H]1C(N)=O,2.1
C[C@H]1CCCC[C@@H]1C(N)=O,0.0

C13H10FN3O (±0.8 kcal/mol):

isomer,ΔH relative to the lowest isomer listed (kcal/mol)
O[C@H](c1cccc2cccc(F)c12)n1cncn1,0.0
C#Cc1cc(F)cc(Cc2[nH]nnc2C=C)c1O,61.6
C#Cc1cc(F)nc2cc(C(=O)NCC)ncc12,13.3

C6H12BNO3 (±0.2 kcal/mol):

isomer,ΔH relative to the lowest isomer listed (kcal/mol)
C=C[C@H](N/C=C\CO)B(O)O,0.0
C=C[C@H](N/C=C/CO)B(O)O,0.7

C20H27N3O (±0.3 kcal/mol):

isomer,ΔH relative to the lowest isomer listed (kcal/mol)
OCc1nnc2c(CC[C@H]3CCC[C@H]4CCCC[C@H]43)cccc2n1,9.4
OCc1nnc2c(CC[C@H]3CCC[C@@H]4CCCC[C@H]43)cccc2n1,1.5
OCc1nnc2c(CC[C@H]3CCC[C@H]4CCCC[C@@H]43)cccc2n1,0.0
OCc1nnc2c(CC[C@H]3CCC[C@@H]4CCCC[C@@H]43)cccc2n1,2.4